# Heats of reaction (computed, isolated molecules, 298.15 K, from a machine-learned potential, ±0.8 kcal/mol)

reaction: ΔH (kcal/mol) | Gibbs energy of reaction (kcal/mol) | log10 K
CC(C)c1cccc(OCS(C)(=O)=O)c1 + nitric acid, O[N+](=O)[O-] → CC(C)c1cc(OCS(C)(=O)=O)ccc1[N+](=O)[O-] + water, O: -27.0 | -25.1 | 18.4
CC(C)c1cccc(OCS(C)(=O)=O)c1 + chlorine, ClCl → CC(C)c1cccc(OC(Cl)S(C)(=O)=O)c1 + hydrogen chloride, Cl: -27.1 | -26.4 | 19.4
CC(C)c1cccc(OCS(C)(=O)=O)c1 + methane, C → propane, CCC + Cc1cccc(OCS(C)(=O)=O)c1: 4.3 | 1.6 | -1.2
CC(C)c1cccc(OCS(C)(=O)=O)c1 + nitric acid, O[N+](=O)[O-] → CC(C)c1ccc([N+](=O)[O-])c(OCS(C)(=O)=O)c1 + water, O: -25.8 | -24.2 | 17.8
O=[N+]([O-])c1ccc2nc(Cl)[nH]c2c1 + chlorine, ClCl → O=[N+]([O-])c1cc2[nH]c(Cl)nc2cc1Cl + hydrogen chloride, Cl: -20.8 | -20.4 | 15.0
O=[N+]([O-])c1ccc2nc(Cl)[nH]c2c1 + chlorine, ClCl → O=[N+]([O-])c1ccc2nc(Cl)[nH]c2c1Cl + hydrogen chloride, Cl: -22.4 | -22.0 | 16.1
O=[N+]([O-])c1ccc2nc(Cl)[nH]c2c1 + 3 hydrogen, [H][H] → Nc1ccc2nc(Cl)[nH]c2c1 + 2 water, O: -108.2 | -105.1 | 77.1
O=[N+]([O-])c1ccc2nc(Cl)[nH]c2c1 + nitric acid, O[N+](=O)[O-] → O=[N+]([O-])c1cc2nc(Cl)[nH]c2cc1[N+](=O)[O-] + water, O: -18.5 | -17.0 | 12.5
CC(=O)NC1CCC(=O)C(C(N)=O)C1 + methanol, CO → COC1(O)CCC(NC(C)=O)CC1C(N)=O: -13.5 | 0.1 | -0.1
CC(=O)NC1CCC(=O)C(C(N)=O)C1 + hydrogen, [H][H] → CC(=O)NC1CCC(O)C(C(N)=O)C1: -18.2 | -9.3 | 6.8
CC(=O)NC1CCC(=O)C(C(N)=O)C1 + hydrogen cyanide, C#N → CC(=O)NC1CCC(O)(C#N)C(C(N)=O)C1: -15.3 | -3.4 | 2.5
CC(=O)NC1CCC(=O)C(C(N)=O)C1 + hydroxylamine, NO → CC(=O)NC1CCC(=NO)C(C(N)=O)C1 + water, O: -11.2 | -8.7 | 6.4
C#CCC(=O)c1cccc(SC)c1 + methanol, CO → C#CCC(O)(OC)c1cccc(SC)c1: -8.5 | 4.7 | -3.4
C#CCC(=O)c1cccc(SC)c1 + chlorine, ClCl → C#CCC(=O)c1cccc(SC)c1Cl + hydrogen chloride, Cl: -23.4 | -22.9 | 16.8
C#CCC(=O)c1cccc(SC)c1 + methylamine, CN → C#CCC(=NC)c1cccc(SC)c1 + water, O: -0.5 | 0.8 | -0.6
C#CCC(=O)c1cccc(SC)c1 + nitric acid, O[N+](=O)[O-] → C#CCC(=O)c1ccc([N+](=O)[O-])c(SC)c1 + water, O: -23.7 | -22.4 | 16.4
CC(C)(C)c1ccc(C=O)nc1 + nitric acid, O[N+](=O)[O-] → CC(C)(C)c1ccc(C=O)nc1[N+](=O)[O-] + water, O: -23.2 | -21.7 | 15.9
CC(C)(C)c1ccc(C=O)nc1 + methylamine, CN → CN=Cc1ccc(C(C)(C)C)cn1 + water, O: -5.8 | -4.6 | 3.3
CC(C)(C)c1ccc(C=O)nc1 + hydroxylamine, NO → CC(C)(C)c1ccc(C=NO)nc1 + water, O: -13.1 | -11.8 | 8.6
CC(C)(C)c1ccc(C=O)nc1 + hydrogen peroxide, OO → CC(C)(C)c1ccc(C(=O)O)nc1 + water, O: -88.2 | -86.5 | 63.4
C=CCC1CCC1Cc1ccccc1 + water, O → CC(O)CC1CCC1Cc1ccccc1: -12.9 | -1.2 | 0.9
C=CCC1CCC1Cc1ccccc1 + hydrogen bromide, Br → BrCCCC1CCC1Cc1ccccc1: -16.8 | -5.1 | 3.7
C=CCC1CCC1Cc1ccccc1 + chlorine, ClCl → C=CCC1CCC1Cc1ccccc1Cl + hydrogen chloride, Cl: -30.1 | -29.1 | 21.3
C=CCC1CCC1Cc1ccccc1 + hydrogen, [H][H] → C=CCC(C)C(C)Cc1ccccc1: -32.2 | -24.3 | 17.8
CCC1CCC(SC)C(CC)C1 + hydrogen peroxide, OO → CCC1CCC(S(C)=O)C(CC)C1 + water, O: -51.1 | -49.6 | 36.4
CCC1CCC(SC)C(CC)C1 + chlorine, ClCl → CCC1CCC(SC)C(C(C)Cl)C1 + hydrogen chloride, Cl: -32.0 | -31.4 | 23.0
CCC1CCC(SC)C(CC)C1 + chlorine, ClCl → CCC1CC(Cl)C(SC)C(CC)C1 + hydrogen chloride, Cl: -30.6 | -30.2 | 22.1
CCC1CCC(SC)C(CC)C1 + methane, C → ethane, CC + CCC1CCC(SC)C(C)C1: 2.2 | 1.0 | -0.7
CC(=N)OCCF + chlorine, ClCl → CC(=N)OCC(F)Cl + hydrogen chloride, Cl: -31.0 | -30.4 | 22.3
CC(=N)OCCF + methane, C → ethane, CC + N=COCCF: 8.8 | 8.0 | -5.9
CC(=N)OCCF + hydrogen, [H][H] → CC(N)OCCF: -12.8 | -3.8 | 2.8
CC(=N)OCCF + chlorine, ClCl → CC(=N)OC(Cl)CF + hydrogen chloride, Cl: -27.9 | -27.5 | 20.1